## Bond dissociation enthalpy by substituent (computed, isolated molecules, 298.15 K, machine-learned potential, ±3 kJ/mol)

substituent	molecule	product	bond dissociation enthalpy (kJ/mol)
tert-butyl	CSc1ccc2cc(C(C)(C)C)oc2c1	CSc1ccc2[c]c(C(C)(C)C)oc2c1 + [H]	501
isopropyl	CSc1ccc2cc(C(C)C)oc2c1	CSc1ccc2[c]c(C(C)C)oc2c1 + [H]	502
vinyl	C=Cc1cc2ccc(SC)cc2o1	C=Cc1[c]c2ccc(SC)cc2o1 + [H]	503
ethynyl	C#Cc1cc2ccc(SC)cc2o1	C#Cc1[c]c2ccc(SC)cc2o1 + [H]	505
methoxycarbonyl	COC(=O)c1cc2ccc(SC)cc2o1	COC(=O)c1[c]c2ccc(SC)cc2o1 + [H]	506
methoxy	COc1cc2ccc(SC)cc2o1	COc1[c]c2ccc(SC)cc2o1 + [H]	507
nitro	CSc1ccc2cc([N+](=O)[O-])oc2c1	CSc1ccc2[c]c([N+](=O)[O-])oc2c1 + [H]	511
fluoro	CSc1ccc2cc(F)oc2c1	CSc1ccc2[c]c(F)oc2c1 + [H]	511